Calculated proton affinities of O=C(c1ccccc1)c1cnccn1 (gas phase, 298.15 K, ±2 kJ/mol)

ion formed	atom	proton affinity (kJ/mol)
O=C(c1ccccc1)c1cncc[nH+]1	N	901.2
O=C(c1ccccc1)c1c[nH+]ccn1	N	883.4
[OH+]=C(c1ccccc1)c1cnccn1	O	882.7